Vibrations, calculated (gas phase, harmonic)

**CO/C=C\[C@@H](O)S, C4H8O2S**

Frequencies (harmonic, cm-1): 29, 65, 155, 184, 226, 276, 336, 372, 466, 474, 504, 701, 754, 786, 869, 930, 965, 990, 1117, 1164, 1185, 1212, 1252, 1292, 1325, 1418, 1475, 1489, 1506, 1514, 1718, 2695, 3032, 3105, 3114, 3164, 3167, 3215, 3768
Zero-point energy: 3.224 eV
Entropy at 298.15 K (vibrations below 60 cm^-1 counted as 60): 384.6 J/(mol K)
Rotational constants (GHz): 3.966, 1.186, 1.156

**N#Cc1ccnnn1, C4H2N4**

Frequencies (harmonic, cm-1): 132, 162, 308, 344, 480, 544, 574, 686, 800, 809, 869, 935, 1010, 1014, 1096, 1151, 1251, 1320, 1411, 1568, 1602, 2296, 3208, 3230
Zero-point energy: 1.661 eV
Entropy at 298.15 K (vibrations below 60 cm^-1 counted as 60): 329.2 J/(mol K)
Rotational constants (GHz): 6.300, 1.619, 1.288

**N#CC/C=C\C=N/c1ccc(C#N)cc1, C12H9N3**

Frequencies (harmonic, cm-1): 16, 30, 34, 60, 122, 142, 157, 193, 231, 262, 349, 367, 394, 409, 432, 505, 526, 542, 558, 589, 652, 678, 694, 755, 772, 828, 846, 869, 932, 950, 957, 972, 986, 1000, 1017, 1036, 1125, 1139, 1187, 1217, 1226, 1243, 1280, 1303, 1322, 1331, 1402, 1440, 1456, 1472, 1536, 1604, 1651, 1659, 1697, 2279, 2301, 3060, 3127, 3145, 3173, 3193, 3195, 3200, 3211, 3215
Zero-point energy: 4.913 eV
Entropy at 298.15 K (vibrations below 60 cm^-1 counted as 60): 492.1 J/(mol K)
Rotational constants (GHz): 1.596, 0.219, 0.204

**N#CC/C=C\C=N\c1ccc(C#N)cc1, C12H9N3**

Frequencies (harmonic, cm-1): 18, 31, 53, 67, 122, 145, 175, 184, 222, 286, 312, 352, 377, 413, 443, 478, 512, 545, 562, 567, 610, 658, 734, 745, 775, 844, 853, 868, 932, 952, 971, 984, 988, 1004, 1018, 1035, 1125, 1157, 1189, 1220, 1234, 1250, 1271, 1308, 1320, 1331, 1376, 1437, 1449, 1475, 1539, 1606, 1649, 1657, 1702, 2280, 2300, 3057, 3064, 3131, 3178, 3192, 3197, 3204, 3211, 3218
Zero-point energy: 4.907 eV
Entropy at 298.15 K (vibrations below 60 cm^-1 counted as 60): 492.6 J/(mol K)
Rotational constants (GHz): 1.567, 0.205, 0.186

**C=CC[C@@H](C=C)C[C@@H](C=C)C(N)=O, C11H17NO**

Frequencies (harmonic, cm-1): 26, 45, 66, 78, 89, 105, 116, 147, 202, 218, 248, 272, 308, 318, 355, 412, 432, 465, 480, 542, 579, 613, 628, 689, 729, 757, 816, 874, 900, 932, 935, 936, 939, 947, 988, 1014, 1025, 1028, 1035, 1065, 1089, 1093, 1116, 1149, 1186, 1218, 1255, 1270, 1294, 1308, 1317, 1319, 1332, 1350, 1365, 1404, 1414, 1456, 1460, 1468, 1495, 1497, 1629, 1688, 1690, 1694, 1768, 3022, 3031, 3034, 3064, 3082, 3086, 3131, 3132, 3139, 3150, 3156, 3172, 3226, 3233, 3241, 3589, 3726
Zero-point energy: 7.060 eV
Entropy at 298.15 K (vibrations below 60 cm^-1 counted as 60): 512.9 J/(mol K)
Rotational constants (GHz): 0.888, 0.538, 0.507